## Vibrations of CO[C@@](O)(CC(N)=O)[Si](C)(C)C, C7H17NO3Si (calculated, gas phase, harmonic)

Frequencies (harmonic, cm-1): 46, 59, 76, 104, 118, 121, 139, 153, 174, 178, 192, 200, 219, 234, 252, 278, 337, 363, 373, 386, 422, 517, 568, 587, 633, 669, 684, 685, 703, 706, 764, 769, 793, 853, 864, 868, 888, 898, 1027, 1032, 1092, 1120, 1159, 1184, 1215, 1242, 1286, 1289, 1294, 1301, 1413, 1449, 1457, 1460, 1464, 1467, 1469, 1472, 1480, 1481, 1507, 1520, 1633, 1742, 3017, 3028, 3028, 3033, 3068, 3096, 3106, 3109, 3114, 3116, 3116, 3129, 3130, 3140, 3596, 3603, 3735
Zero-point energy: 152.0 kcal/mol
Entropy at 298.15 K (vibrations below 60 cm^-1 counted as 60): 535.8 J/(mol K)
Rotational constants (GHz): 1.218, 0.546, 0.511